Geometry and vibrations (computed, gas phase, Å, at the energy minimum)

C=C[C@H](S/C=C\[C@H]1CO1)c1cccs1, C11H12OS2:

26
C=C[C@H](S/C=C\[C@H]1CO1)c1cccs1 C11H12OS2
C 2.9262 -0.3224 1.2802
C 1.7884 -0.9712 1.0369
C 0.9303 -0.7043 -0.1592
S -0.6733 0.0408 0.3446
C -0.1095 1.5155 1.0998
C -0.8180 2.6507 1.1309
C -2.1185 2.8489 0.4747
C -3.1805 3.6223 1.1261
O -2.4077 4.1984 0.0771
C 0.6106 -1.9383 -0.9419
C 0.9685 -2.2112 -2.2329
C 0.5148 -3.4838 -2.6756
C -0.1825 -4.1495 -1.7098
S -0.2941 -3.2386 -0.2644
H 3.2963 0.4336 0.5995
H 3.5180 -0.5378 2.1576
H 1.4240 -1.7259 1.7246
H 1.4276 0.0001 -0.8268
H 0.8401 1.4445 1.6154
H -0.4285 3.4995 1.6797
H -2.4100 2.1000 -0.2532
H -2.9968 4.0370 2.1096
H -4.2139 3.4160 0.8787
H 1.5351 -1.5211 -2.8397
H 0.6944 -3.8813 -3.6619
H -0.6410 -5.1217 -1.7701

Frequencies (harmonic, cm-1): 20, 34, 44, 52, 80, 88, 134, 159, 177, 264, 281, 293, 338, 354, 400, 517, 522, 581, 587, 599, 660, 709, 710, 736, 758, 777, 804, 844, 847, 872, 875, 914, 940, 952, 959, 965, 1012, 1061, 1092, 1099, 1122, 1143, 1158, 1176, 1189, 1206, 1238, 1251, 1279, 1305, 1321, 1339, 1397, 1429, 1458, 1480, 1526, 1577, 1660, 1683, 3072, 3108, 3143, 3144, 3162, 3163, 3180, 3204, 3211, 3227, 3239, 3256
Zero-point energy: 527.3 kJ/mol
Entropy at 298.15 K (vibrations below 60 cm^-1 counted as 60): 514.2 J/(mol K)
Rotational constants (GHz): 1.022, 0.253, 0.225

C=C[C@H](S/C=C/C=O)B(O)O, C6H9BO3S:

20
C=C[C@H](S/C=C/C=O)B(O)O C6H9BO3S
C 2.2275 -0.3559 0.8700
C 0.9319 -0.6256 1.0309
C 0.0647 -1.2077 -0.0425
S -1.3513 -0.1213 -0.4148
C -0.5690 1.3939 -0.7178
C -1.2093 2.5112 -1.0979
C -0.4384 3.7324 -1.3170
O -0.9189 4.7929 -1.6534
B -0.5193 -2.6055 0.4505
O 0.1504 -3.7227 0.0817
O -1.6123 -2.7119 1.2531
H 2.7252 -0.5419 -0.0727
H 2.8203 0.0435 1.6797
H 0.4516 -0.4252 1.9827
H 0.6463 -1.3568 -0.9519
H 0.5064 1.4059 -0.5722
H -2.2795 2.5551 -1.2503
H 0.6508 3.6308 -1.1538
H -0.2357 -4.5176 0.4573
H -2.0411 -1.8734 1.4382

Frequencies (harmonic, cm-1): 29, 52, 59, 73, 86, 126, 160, 194, 238, 270, 312, 344, 374, 403, 498, 552, 559, 590, 642, 681, 768, 798, 856, 875, 941, 957, 975, 1015, 1016, 1030, 1037, 1126, 1141, 1162, 1228, 1257, 1304, 1324, 1367, 1413, 1452, 1461, 1624, 1677, 1742, 2914, 3082, 3144, 3150, 3153, 3191, 3242, 3842, 3848
Zero-point energy: 390.9 kJ/mol
Entropy at 298.15 K (vibrations below 60 cm^-1 counted as 60): 478.6 J/(mol K)
Rotational constants (GHz): 2.016, 0.399, 0.352

C=C[C@H](S/C=C/C=O)C(C)(C)C, C10H16OS:

28
C=C[C@H](S/C=C/C=O)C(C)(C)C C10H16OS
C 0.8572 1.9519 1.4341
C 0.1796 1.4947 0.3811
C -0.2301 0.0680 0.2202
S 0.6576 -0.6487 -1.2204
C 2.2839 -0.5697 -0.6421
C 3.3554 -1.0300 -1.3103
C 4.6769 -0.8929 -0.7081
O 5.7101 -1.2609 -1.2256
C -1.7532 -0.1501 0.0541
C -2.4462 0.4602 1.2730
C -2.2910 0.5094 -1.2150
C -2.0584 -1.6473 0.0202
H 1.1501 2.9891 1.5069
H 1.1301 1.2986 2.2533
H -0.0731 2.1658 -0.4312
H 0.0918 -0.5017 1.0955
H 2.4210 -0.0944 0.3241
H 3.2868 -1.4986 -2.2829
H 4.6839 -0.4149 0.2898
H -3.5171 0.2625 1.2224
H -2.0642 0.0256 2.1983
H -2.2983 1.5381 1.3211
H -2.1215 1.5856 -1.2141
H -1.8346 0.0920 -2.1127
H -3.3666 0.3441 -1.2803
H -1.6354 -2.1288 -0.8599
H -3.1375 -1.8020 0.0047
H -1.6572 -2.1457 0.9040

Frequencies (harmonic, cm-1): 31, 49, 58, 73, 109, 126, 184, 213, 225, 238, 260, 268, 299, 314, 316, 352, 361, 399, 416, 441, 509, 559, 649, 770, 794, 813, 879, 915, 941, 952, 955, 965, 968, 993, 1014, 1019, 1045, 1055, 1145, 1154, 1191, 1228, 1255, 1267, 1280, 1308, 1318, 1337, 1405, 1409, 1413, 1435, 1461, 1486, 1490, 1490, 1511, 1513, 1523, 1621, 1681, 1738, 2908, 3029, 3032, 3036, 3045, 3103, 3107, 3110, 3116, 3120, 3121, 3140, 3148, 3168, 3192, 3236
Zero-point energy: 620.9 kJ/mol
Entropy at 298.15 K (vibrations below 60 cm^-1 counted as 60): 507.9 J/(mol K)
Rotational constants (GHz): 1.601, 0.369, 0.329

C=C[C@H](S/C=C\C=O)C(C)(C)C, C10H16OS:

28
C=C[C@H](S/C=C\C=O)C(C)(C)C C10H16OS
C -0.7596 -1.6419 2.1552
C -0.1079 -0.6035 1.6312
C -0.3540 -0.0901 0.2512
S 1.1725 -0.3064 -0.7509
C 1.2711 -2.0422 -0.7543
C 2.0861 -2.7844 -1.5270
C 2.9858 -2.2190 -2.5290
O 3.7452 -2.8847 -3.2026
C -0.8108 1.3879 0.1857
C -1.1294 1.7655 -1.2609
C -2.0905 1.5150 1.0134
C 0.2471 2.3392 0.7423
H -1.5307 -2.1586 1.5975
H -0.5470 -1.9945 3.1537
H 0.6669 -0.1065 2.2033
H -1.1278 -0.6951 -0.2275
H 0.6290 -2.5296 -0.0297
H 2.0916 -3.8602 -1.4190
H 2.9385 -1.1231 -2.6583
H -0.2413 1.7528 -1.8905
H -1.5538 2.7693 -1.2931
H -1.8583 1.0760 -1.6900
H -2.4743 2.5329 0.9415
H -1.9130 1.2886 2.0637
H -2.8618 0.8358 0.6464
H 1.1798 2.2805 0.1812
H 0.4647 2.1317 1.7897
H -0.1182 3.3644 0.6767

Frequencies (harmonic, cm-1): 22, 48, 62, 81, 105, 137, 176, 209, 227, 231, 261, 270, 301, 320, 352, 361, 377, 408, 427, 441, 508, 646, 658, 733, 753, 788, 813, 914, 941, 952, 954, 965, 970, 992, 1014, 1021, 1045, 1055, 1105, 1154, 1194, 1210, 1255, 1266, 1280, 1317, 1337, 1362, 1404, 1409, 1424, 1435, 1460, 1486, 1490, 1490, 1511, 1512, 1523, 1608, 1680, 1735, 2932, 3029, 3031, 3036, 3046, 3102, 3106, 3110, 3114, 3120, 3122, 3141, 3160, 3167, 3196, 3237
Zero-point energy: 621.1 kJ/mol
Entropy at 298.15 K (vibrations below 60 cm^-1 counted as 60): 505.1 J/(mol K)
Rotational constants (GHz): 1.455, 0.407, 0.349

C=C[C@H](S/C=C/C=O)[Si](C)(C)C, C9H16OSSi:

28
C=C[C@H](S/C=C/C=O)[Si](C)(C)C C9H16OSSi
C -2.6539 0.3766 -0.0534
C -1.5133 -0.1325 0.4165
C -0.1605 0.2471 -0.0840
S 0.7743 -1.2068 -0.6426
C -0.2506 -1.8110 -1.9006
C 0.0518 -2.8504 -2.6969
C -0.9098 -3.2712 -3.7107
O -0.7390 -4.1935 -4.4793
Si 0.8683 1.1519 1.2440
C 1.1079 0.0170 2.7031
C 2.5078 1.6268 0.4966
C -0.1007 2.6672 1.7301
H -3.6092 0.0895 0.3610
H -2.6551 1.1003 -0.8585
H -1.5401 -0.8664 1.2150
H -0.2537 0.9330 -0.9315
H -1.2036 -1.3028 -2.0137
H 0.9819 -3.3980 -2.6222
H -1.8431 -2.6776 -3.7390
H 1.6951 0.5145 3.4767
H 0.1543 -0.2719 3.1464
H 1.6359 -0.8931 2.4165
H 2.3705 2.2533 -0.3858
H 3.1049 2.1897 1.2159
H 3.0817 0.7496 0.1974
H 0.4475 3.2484 2.4730
H -0.2825 3.3128 0.8696
H -1.0669 2.3975 2.1562

Frequencies (harmonic, cm-1): 25, 29, 56, 71, 82, 123, 131, 139, 142, 157, 161, 178, 201, 204, 240, 256, 294, 314, 320, 362, 420, 557, 600, 647, 680, 682, 704, 716, 762, 786, 798, 819, 866, 867, 872, 886, 929, 960, 972, 1015, 1020, 1118, 1135, 1146, 1226, 1247, 1291, 1293, 1300, 1303, 1320, 1412, 1454, 1456, 1458, 1459, 1468, 1469, 1476, 1620, 1672, 1739, 2910, 3029, 3030, 3030, 3032, 3110, 3111, 3112, 3116, 3119, 3121, 3141, 3143, 3152, 3190, 3238
Zero-point energy: 590.3 kJ/mol
Entropy at 298.15 K (vibrations below 60 cm^-1 counted as 60): 558.2 J/(mol K)
Rotational constants (GHz): 1.351, 0.309, 0.278

C=C[C@H](S/C=C\C=O)[Si](C)(C)C, C9H16OSSi:

28
C=C[C@H](S/C=C\C=O)[Si](C)(C)C C9H16OSSi
C -0.2116 -1.6048 -2.4226
C 0.3961 -0.9033 -1.4633
C -0.3051 -0.2776 -0.3065
S 0.0585 1.5042 -0.1793
C -0.5979 2.0345 -1.6846
C -0.6503 3.3134 -2.1149
C -0.1299 4.4161 -1.3230
O 0.4010 4.2649 -0.2359
Si 0.1747 -1.1022 1.3437
C -0.7714 -0.2735 2.7191
C -0.2988 -2.9002 1.2103
C 2.0122 -0.9166 1.5990
H 0.3485 -2.0579 -3.2275
H -1.2845 -1.7505 -2.4154
H 1.4719 -0.7646 -1.5000
H -1.3877 -0.3967 -0.4155
H -0.9849 1.2404 -2.3119
H -1.0933 3.5299 -3.0770
H -0.2359 5.4247 -1.7537
H -0.4995 0.7780 2.8119
H -1.8470 -0.3262 2.5445
H -0.5639 -0.7618 3.6726
H -0.0725 -3.4245 2.1400
H 0.2439 -3.3919 0.4030
H -1.3660 -3.0142 1.0149
H 2.3035 0.1341 1.6204
H 2.5772 -1.4070 0.8054
H 2.3128 -1.3665 2.5464

Frequencies (harmonic, cm-1): 24, 46, 56, 72, 79, 134, 137, 145, 156, 163, 178, 187, 195, 206, 225, 266, 293, 326, 367, 424, 440, 597, 646, 678, 682, 704, 706, 715, 744, 762, 785, 820, 866, 867, 872, 890, 923, 957, 962, 995, 1018, 1021, 1119, 1136, 1195, 1244, 1290, 1292, 1299, 1320, 1378, 1429, 1454, 1456, 1459, 1459, 1468, 1469, 1477, 1573, 1672, 1716, 2958, 3028, 3029, 3029, 3030, 3110, 3111, 3112, 3116, 3119, 3120, 3139, 3150, 3164, 3195, 3236
Zero-point energy: 591.4 kJ/mol
Entropy at 298.15 K (vibrations below 60 cm^-1 counted as 60): 550.9 J/(mol K)
Rotational constants (GHz): 1.128, 0.414, 0.343